Bonds broken and formed (computed, isolated molecules, 298.15 K, bond dissociation enthalpies in kJ/mol, ±2 kJ/mol)

C#Cc1ccc(C(N)=O)nc1 + S → NS + C#Cc1ccc(C=O)nc1
Broken: N-C in C#Cc1ccc(C(N)=O)nc1 440.2, S-H in S 380.5
Formed: N-S in NS 278.6, C-H in C#Cc1ccc(C=O)nc1 391.5
ΔH = 820.7 - 670.1 = 150.6 kJ/mol